# Isomers, computed (gas phase, 298.15 K)

## C15H22O (±0.03 eV)

isomer: ΔH relative to the lowest isomer listed (eV)
c1ccc(OCC2CCCCCCC2)cc1: 0.381
C#C[C@@H]1CC[C@@H]2[C@H](CC[C@@H]3CC[C@@]32OC)C1: 2.359
COC[C@H]1CC[C@H](c2ccc(C)cc2)CC1: 0.000

## C11H11ClOS (±0.03 eV)

CS/C=C\[C@@H](C=O)c1ccc(Cl)cc1: 0.000
C[S@@](=O)CC=C=Cc1ccc(Cl)cc1: 1.259
C=CO[C@@H](S)/C=C/c1ccc(Cl)cc1: 0.552

## C11H15N (±0.02 eV)

CN(C)[C@@H]1CCc2ccccc21: 0.416
c1cnc2c(c1)CCCCCC2: 0.000
C=C(c1cccnc1)C(C)(C)C: 0.619
CN[C@@H]1CCCc2ccccc21: 0.092
c1ccc2c(c1)CCCCNC2: 0.331

## C14H24ClN3O4S (±0.014 eV)

CS(=O)(=O)[C@@H]1CCN[C@](/N=C/[C@H]2CCC[C@H](Cl)N2)(C(=O)O)CC1: 0.089
CS(=O)(=O)[C@@H]1CCN[C@@](/N=C/[C@@H]2CCC[C@H](Cl)N2)(C(=O)O)CC1: 0.291
CS(=O)(=O)[C@@H]1CCN[C@](/N=C/[C@H]2CCC[C@@H](Cl)N2)(C(=O)O)CC1: 0.000
CS(=O)(=O)[C@@H]1CCN[C@](/N=C/[C@@H]2CCC[C@H](Cl)N2)(C(=O)O)CC1: 0.070

## C10H20 (±0.02 eV)

C=CCC[C@@H](C)C(C)(C)C: 0.259
CC(C)[C@@H](C)CCC1CC1: 0.555
C/C(=C\C(C)C)C(C)(C)C: 0.053
CC(C)/C=C/CC(C)(C)C: 0.000
C/C(=C\C(C)(C)C)C(C)C: 0.122
C=C[C@@H](C)CCC(C)(C)C: 0.129
C[C@@H](CC1CC1)C(C)(C)C: 0.506
C[C@@H](CC(C)(C)C)C1CC1: 0.460

## C8H10NO2P (±0.02 eV)

CP(C)c1cccc(C(=O)O)n1: 0.000
Nc1ccc([P@@H]CC(=O)O)cc1: 0.065
CP(C)c1cccc([N+](=O)[O-])c1: 3.178